Vibrations, computed (isolated molecules, harmonic)

C[S@](=O)[C@H]1CC[C@@H]1C(C)(C)C, C9H18OS:

Harmonic vibrations (cm^-1): 40, 51, 97, 142, 167, 212, 223, 229, 248, 262, 275, 291, 326, 344, 367, 392, 473, 482, 509, 560, 692, 704, 773, 837, 894, 931, 947, 949, 952, 959, 960, 968, 1004, 1010, 1057, 1061, 1102, 1106, 1119, 1178, 1224, 1246, 1248, 1265, 1270, 1277, 1309, 1319, 1329, 1389, 1401, 1404, 1431, 1454, 1475, 1482, 1489, 1490, 1491, 1505, 1512, 1516, 1524, 3022, 3024, 3031, 3036, 3042, 3065, 3069, 3078, 3098, 3100, 3102, 3104, 3106, 3110, 3124, 3137, 3147, 3158
Zero-point energy: 672.9 kJ/mol
Entropy at 298.15 K (vibrations below 60 cm^-1 counted as 60): 469.5 J/(mol K)
Rotational constants (GHz): 1.592, 0.627, 0.566

C[S@](=O)[C@H]1CC[C@H]1C(N)=O, C6H11NO2S:

Harmonic vibrations (cm^-1): 59, 105, 120, 153, 197, 208, 236, 272, 314, 388, 409, 485, 519, 560, 629, 637, 682, 709, 757, 784, 890, 940, 955, 961, 975, 996, 1038, 1054, 1087, 1099, 1144, 1205, 1231, 1247, 1271, 1279, 1305, 1336, 1340, 1395, 1455, 1472, 1474, 1499, 1650, 1750, 3049, 3075, 3083, 3091, 3104, 3133, 3156, 3157, 3162, 3513, 3680
Zero-point energy: 451.4 kJ/mol
Entropy at 298.15 K (vibrations below 60 cm^-1 counted as 60): 420.7 J/(mol K)
Rotational constants (GHz): 1.817, 0.918, 0.790

C[S@](=O)[C@H]1CC[C@@H]1C(N)=O, C6H11NO2S:

Harmonic vibrations (cm^-1): 38, 54, 102, 177, 188, 210, 246, 275, 332, 351, 424, 436, 449, 573, 582, 661, 697, 730, 786, 793, 897, 937, 944, 951, 974, 1028, 1035, 1074, 1095, 1106, 1154, 1211, 1225, 1245, 1255, 1264, 1298, 1323, 1337, 1416, 1456, 1472, 1492, 1511, 1649, 1755, 3051, 3071, 3080, 3086, 3091, 3140, 3156, 3158, 3161, 3474, 3691
Zero-point energy: 450.8 kJ/mol
Entropy at 298.15 K (vibrations below 60 cm^-1 counted as 60): 427.3 J/(mol K)
Rotational constants (GHz): 1.727, 0.934, 0.681

C[S@](=O)[C@@H]1CC[C@@H]1C(N)=O, C6H11NO2S:

Harmonic vibrations (cm^-1): 57, 89, 101, 139, 178, 216, 252, 272, 313, 370, 401, 458, 543, 576, 582, 637, 706, 729, 746, 806, 885, 933, 950, 959, 968, 1003, 1053, 1073, 1084, 1098, 1154, 1202, 1238, 1249, 1270, 1276, 1290, 1295, 1333, 1412, 1454, 1474, 1476, 1497, 1653, 1759, 3043, 3067, 3070, 3086, 3105, 3133, 3149, 3160, 3162, 3520, 3678
Zero-point energy: 450.9 kJ/mol
Entropy at 298.15 K (vibrations below 60 cm^-1 counted as 60): 425.1 J/(mol K)
Rotational constants (GHz): 1.728, 0.995, 0.730

C[S@](=O)[C@H]1CC[C@H]1Cc1ccccc1, C12H16OS:

Harmonic vibrations (cm^-1): 28, 46, 62, 84, 115, 125, 200, 213, 230, 234, 328, 334, 384, 411, 434, 464, 503, 586, 629, 631, 692, 708, 715, 746, 790, 834, 859, 882, 897, 928, 946, 955, 966, 982, 987, 1004, 1012, 1019, 1045, 1050, 1077, 1105, 1110, 1135, 1172, 1183, 1198, 1227, 1233, 1235, 1261, 1271, 1282, 1300, 1331, 1335, 1338, 1361, 1389, 1455, 1468, 1473, 1487, 1491, 1500, 1533, 1632, 1654, 3033, 3045, 3046, 3067, 3075, 3078, 3088, 3127, 3144, 3151, 3159, 3165, 3173, 3185, 3194, 3207
Zero-point energy: 665.3 kJ/mol
Entropy at 298.15 K (vibrations below 60 cm^-1 counted as 60): 490.2 J/(mol K)
Rotational constants (GHz): 1.672, 0.285, 0.283